**Reaction enthalpies from bond strengths (calculated, isolated molecules, 298.15 K, bond dissociation enthalpies in kJ/mol, ±2 kJ/mol)**

NC(=O)c1cc[nH]c1Cl + Cl -> NC(=O)Cl + Clc1ccc[nH]1: ΔH 33 kJ/mol
  broken: C-C in NC(=O)c1cc[nH]c1Cl 460, Cl-H in Cl 431
  formed: C-Cl in NC(=O)Cl 353, C-H in Clc1ccc[nH]1 505